Reaction enthalpies from bond strengths, computed (isolated molecules, 298.15 K, bond dissociation enthalpies in kJ/mol, machine-learned potential, ±2 kJ/mol):

COc1cccc(OCF)c1 + CCl (chloromethane) -> C (methane) + COc1ccc(Cl)c(OCF)c1: ΔH -11 kJ/mol
  broken: H-C in COc1cccc(OCF)c1 479, C-Cl in CCl (chloromethane) 350
  formed: H-C in C (methane) 438, C-Cl in COc1ccc(Cl)c(OCF)c1 402